# Calculated proton affinities (gas phase, 298.15 K, from a machine-learned potential, ±0.5 kcal/mol)

## CSCC(C)(C)Br

| ion formed | atom | proton affinity (kcal/mol) |
| --- | --- | --- |
| C[SH+]CC(C)(C)Br | S | 202.2 |

## CSCC(C)(C)C(C)(C)C

| ion formed | atom | proton affinity (kcal/mol) |
| --- | --- | --- |
| C[SH+]CC(C)(C)C(C)(C)C | S | 207.3 |